Computed electron affinities of radicals (isolated molecules, 298.15 K, machine-learned potential, ±0.4 kcal/mol)

radical: anion; electron affinity (kcal/mol)
[NH]CCOCCl: [NH-]CCOCCl; 28.8
[NH]CCOCF: [NH-]CCOCF; 26.2
NCCOC[O]: NCCOC[O-]; 58.0
[NH]CCOC[N+](=O)[O-]: [NH-]CCOC[N+](=O)[O-]; 35.9
NCO[CH]C=O: NCO[CH-]C=O; 40.1
NCOCCC[O]: NCOCCC[O-]; 44.9